**Calculated isomers of C8H16Si (gas phase, 298.15 K, ±0.8 kJ/mol)**

| isomer | enthalpy above the lowest of these (kJ/mol) |
| --- | --- |
| CC(C)/C(=C\[SiH3])C1CC1 | 0 |
| CC(C)/C(=C/[SiH3])C1CC1 | 6 |